Bond lengths and angles, computed (gas phase, atoms numbered as in the SMILES, hydrogens last)

C=C[C@@H](S/C=C\C#N)C(C)(C)C

{"bond": "C1=C2", "length_angstrom": 1.333}
{"bond": "C2-C3", "length_angstrom": 1.493}
{"bond": "C3-S4", "length_angstrom": 1.838}
{"bond": "S4-C5", "length_angstrom": 1.729}
{"bond": "C5=C6", "length_angstrom": 1.345}
{"bond": "C6-C7", "length_angstrom": 1.425}
{"bond": "C7#N8", "length_angstrom": 1.159}
{"bond": "C3-C9", "length_angstrom": 1.549}
{"bond": "C9-C10", "length_angstrom": 1.528}
{"bond": "C9-C11", "length_angstrom": 1.529}
{"bond": "C9-C12", "length_angstrom": 1.528}

{"angle": "C1-C2-C3", "value_degrees": 123.4}
{"angle": "C2-C3-S4", "value_degrees": 109.1}
{"angle": "C2-C3-C9", "value_degrees": 114.6}
{"angle": "S4-C3-C9", "value_degrees": 109.3}
{"angle": "C3-S4-C5", "value_degrees": 99.7}
{"angle": "S4-C5-C6", "value_degrees": 124.3}
{"angle": "C5-C6-C7", "value_degrees": 122.2}
{"angle": "C6-C7-N8", "value_degrees": 179.7}
{"angle": "C3-C9-C10", "value_degrees": 109.7}
{"angle": "C3-C9-C11", "value_degrees": 107.7}
{"angle": "C3-C9-C12", "value_degrees": 112.0}
{"angle": "C10-C9-C11", "value_degrees": 108.6}
{"angle": "C10-C9-C12", "value_degrees": 109.5}
{"angle": "C11-C9-C12", "value_degrees": 109.3}

C=C[C@@H](S/C=C/C#N)P(C)C

{"bond": "C1=C2", "length_angstrom": 1.334}
{"bond": "C2-C3", "length_angstrom": 1.490}
{"bond": "C3-S4", "length_angstrom": 1.824}
{"bond": "S4-C5", "length_angstrom": 1.734}
{"bond": "C5=C6", "length_angstrom": 1.343}
{"bond": "C6-C7", "length_angstrom": 1.426}
{"bond": "C7#N8", "length_angstrom": 1.159}
{"bond": "C3-P9", "length_angstrom": 1.868}
{"bond": "P9-C10", "length_angstrom": 1.835}
{"bond": "P9-C11", "length_angstrom": 1.836}

{"angle": "C1-C2-C3", "value_degrees": 123.6}
{"angle": "C2-C3-S4", "value_degrees": 110.8}
{"angle": "C2-C3-P9", "value_degrees": 110.9}
{"angle": "S4-C3-P9", "value_degrees": 106.2}
{"angle": "C3-S4-C5", "value_degrees": 100.1}
{"angle": "S4-C5-C6", "value_degrees": 123.1}
{"angle": "C5-C6-C7", "value_degrees": 120.7}
{"angle": "C6-C7-N8", "value_degrees": 179.3}
{"angle": "C3-P9-C10", "value_degrees": 97.6}
{"angle": "C3-P9-C11", "value_degrees": 99.0}
{"angle": "C10-P9-C11", "value_degrees": 99.2}

C=C[C@@H](S/C=C\C#N)P(C)C

{"bond": "C1=C2", "length_angstrom": 1.334}
{"bond": "C2-C3", "length_angstrom": 1.490}
{"bond": "C3-S4", "length_angstrom": 1.824}
{"bond": "S4-C5", "length_angstrom": 1.733}
{"bond": "C5=C6", "length_angstrom": 1.344}
{"bond": "C6-C7", "length_angstrom": 1.425}
{"bond": "C7#N8", "length_angstrom": 1.159}
{"bond": "C3-P9", "length_angstrom": 1.869}
{"bond": "P9-C10", "length_angstrom": 1.835}
{"bond": "P9-C11", "length_angstrom": 1.835}

{"angle": "C1-C2-C3", "value_degrees": 123.7}
{"angle": "C2-C3-S4", "value_degrees": 111.1}
{"angle": "C2-C3-P9", "value_degrees": 110.8}
{"angle": "S4-C3-P9", "value_degrees": 106.1}
{"angle": "C3-S4-C5", "value_degrees": 100.0}
{"angle": "S4-C5-C6", "value_degrees": 124.1}
{"angle": "C5-C6-C7", "value_degrees": 122.1}
{"angle": "C6-C7-N8", "value_degrees": 179.6}
{"angle": "C3-P9-C10", "value_degrees": 97.5}
{"angle": "C3-P9-C11", "value_degrees": 99.1}
{"angle": "C10-P9-C11", "value_degrees": 99.2}

C=C[C@@H](S/C=C/C(=C)C)[C@@H]1CO1

{"bond": "C1=C2", "length_angstrom": 1.332}
{"bond": "C2-C3", "length_angstrom": 1.498}
{"bond": "C3-S4", "length_angstrom": 1.828}
{"bond": "S4-C5", "length_angstrom": 1.748}
{"bond": "C5=C6", "length_angstrom": 1.342}
{"bond": "C6-C7", "length_angstrom": 1.459}
{"bond": "C7=C8", "length_angstrom": 1.342}
{"bond": "C7-C9", "length_angstrom": 1.500}
{"bond": "C3-C10", "length_angstrom": 1.501}
{"bond": "C10-C11", "length_angstrom": 1.457}
{"bond": "C11-O12", "length_angstrom": 1.434}
{"bond": "O12-C10", "length_angstrom": 1.430}

{"angle": "C1-C2-C3", "value_degrees": 124.9}
{"angle": "C2-C3-S4", "value_degrees": 111.1}
{"angle": "C2-C3-C10", "value_degrees": 114.4}
{"angle": "S4-C3-C10", "value_degrees": 109.8}
{"angle": "C3-S4-C5", "value_degrees": 100.5}
{"angle": "S4-C5-C6", "value_degrees": 122.4}
{"angle": "C5-C6-C7", "value_degrees": 124.1}
{"angle": "C6-C7-C8", "value_degrees": 119.7}
{"angle": "C6-C7-C9", "value_degrees": 118.7}
{"angle": "C8-C7-C9", "value_degrees": 121.6}
{"angle": "C3-C10-C11", "value_degrees": 121.0}
{"angle": "C3-C10-O12", "value_degrees": 116.0}
{"angle": "C11-C10-O12", "value_degrees": 59.6}
{"angle": "C10-C11-O12", "value_degrees": 59.3}

C=C[C@@H](S/C=C/C(=C)C)[C@H]1CO1

{"bond": "C1=C2", "length_angstrom": 1.331}
{"bond": "C2-C3", "length_angstrom": 1.504}
{"bond": "C3-S4", "length_angstrom": 1.815}
{"bond": "S4-C5", "length_angstrom": 1.750}
{"bond": "C5=C6", "length_angstrom": 1.342}
{"bond": "C6-C7", "length_angstrom": 1.459}
{"bond": "C7=C8", "length_angstrom": 1.342}
{"bond": "C7-C9", "length_angstrom": 1.500}
{"bond": "C3-C10", "length_angstrom": 1.513}
{"bond": "C10-C11", "length_angstrom": 1.459}
{"bond": "C11-O12", "length_angstrom": 1.434}
{"bond": "O12-C10", "length_angstrom": 1.428}

{"angle": "C1-C2-C3", "value_degrees": 126.4}
{"angle": "C2-C3-S4", "value_degrees": 115.8}
{"angle": "C2-C3-C10", "value_degrees": 113.0}
{"angle": "S4-C3-C10", "value_degrees": 109.3}
{"angle": "C3-S4-C5", "value_degrees": 100.6}
{"angle": "S4-C5-C6", "value_degrees": 122.4}
{"angle": "C5-C6-C7", "value_degrees": 124.1}
{"angle": "C6-C7-C8", "value_degrees": 119.7}
{"angle": "C6-C7-C9", "value_degrees": 118.7}
{"angle": "C8-C7-C9", "value_degrees": 121.5}
{"angle": "C3-C10-C11", "value_degrees": 122.3}
{"angle": "C3-C10-O12", "value_degrees": 116.8}
{"angle": "C11-C10-O12", "value_degrees": 59.6}
{"angle": "C10-C11-O12", "value_degrees": 59.1}

C=C[C@@H](S/C=C/C(=C)C)[N+](=O)[O-]

{"bond": "C1=C2", "length_angstrom": 1.331}
{"bond": "C2-C3", "length_angstrom": 1.489}
{"bond": "C3-S4", "length_angstrom": 1.810}
{"bond": "S4-C5", "length_angstrom": 1.754}
{"bond": "C5=C6", "length_angstrom": 1.341}
{"bond": "C6-C7", "length_angstrom": 1.460}
{"bond": "C7=C8", "length_angstrom": 1.341}
{"bond": "C7-C9", "length_angstrom": 1.499}
{"bond": "C3-N10", "length_angstrom": 1.514}
{"bond": "N10=O11", "length_angstrom": 1.217}
{"bond": "N10-O12", "length_angstrom": 1.222}

{"angle": "C1-C2-C3", "value_degrees": 121.8}
{"angle": "C2-C3-S4", "value_degrees": 114.6}
{"angle": "C2-C3-N10", "value_degrees": 110.3}
{"angle": "S4-C3-N10", "value_degrees": 108.9}
{"angle": "C3-S4-C5", "value_degrees": 101.9}
{"angle": "S4-C5-C6", "value_degrees": 120.8}
{"angle": "C5-C6-C7", "value_degrees": 124.1}
{"angle": "C6-C7-C8", "value_degrees": 119.3}
{"angle": "C6-C7-C9", "value_degrees": 118.7}
{"angle": "C8-C7-C9", "value_degrees": 122.0}
{"angle": "C3-N10-O11", "value_degrees": 117.2}
{"angle": "C3-N10-O12", "value_degrees": 117.1}
{"angle": "O11-N10-O12", "value_degrees": 125.7}